## Effects of one substituent, computed (isolated molecules, 298.15 K, ±0.6 kcal/mol)

### Bond dissociation enthalpy

| substituent | molecule | product | bond dissociation enthalpy (kcal/mol) |
| --- | --- | --- | --- |
| cyclopropyl | O=[N+]([O-])c1ccc2nc(C3CC3)[nH]c2c1 | O=[N+]([O-])c1[c]c2[nH]c(C3CC3)nc2cc1 + [H] | 116.0 |
| aminomethyl | NCc1nc2ccc([N+](=O)[O-])cc2[nH]1 | NCc1nc2ccc([N+](=O)[O-])[c]c2[nH]1 + [H] | 116.1 |
| phenyl | O=[N+]([O-])c1ccc2nc(-c3ccccc3)[nH]c2c1 | O=[N+]([O-])c1[c]c2[nH]c(-c3ccccc3)nc2cc1 + [H] | 116.1 |
| amino | Nc1nc2ccc([N+](=O)[O-])cc2[nH]1 | Nc1nc2ccc([N+](=O)[O-])[c]c2[nH]1 + [H] | 116.1 |
| hydroxymethyl | O=[N+]([O-])c1ccc2nc(CO)[nH]c2c1 | O=[N+]([O-])c1[c]c2[nH]c(CO)nc2cc1 + [H] | 116.2 |
| vinyl | C=Cc1nc2ccc([N+](=O)[O-])cc2[nH]1 | C=Cc1nc2ccc([N+](=O)[O-])[c]c2[nH]1 + [H] | 116.2 |
| ethynyl | C#Cc1nc2ccc([N+](=O)[O-])cc2[nH]1 | C#Cc1nc2ccc([N+](=O)[O-])[c]c2[nH]1 + [H] | 116.4 |
| acetoxy | CC(=O)Oc1nc2ccc([N+](=O)[O-])cc2[nH]1 | CC(=O)Oc1nc2ccc([N+](=O)[O-])[c]c2[nH]1 + [H] | 116.5 |
| methoxycarbonyl | COC(=O)c1nc2ccc([N+](=O)[O-])cc2[nH]1 | COC(=O)c1nc2ccc([N+](=O)[O-])[c]c2[nH]1 + [H] | 116.5 |
| fluoro | O=[N+]([O-])c1ccc2nc(F)[nH]c2c1 | O=[N+]([O-])c1[c]c2[nH]c(F)nc2cc1 + [H] | 116.6 |
| formyl | O=Cc1nc2ccc([N+](=O)[O-])cc2[nH]1 | O=Cc1nc2ccc([N+](=O)[O-])[c]c2[nH]1 + [H] | 116.7 |
| cyano | N#Cc1nc2ccc([N+](=O)[O-])cc2[nH]1 | N#Cc1nc2ccc([N+](=O)[O-])[c]c2[nH]1 + [H] | 116.8 |

| substituent | molecule | product | bond dissociation enthalpy (kcal/mol) |
| --- | --- | --- | --- |
| acetyl | CC(=O)COCF | CC(=O)C[O] + [CH2]F | 92.7 |
| chloro | FCOCCl | [CH2]F + [O]CCl | 92.8 |
| carbamoyl | NC(=O)COCF | NC(=O)C[O] + [CH2]F | 93.0 |
| tert-butyl | CC(C)(C)COCF | CC(C)(C)C[O] + [CH2]F | 93.5 |
| amino | NCOCF | NC[O] + [CH2]F | 93.9 |
| ethyl | CCCOCF | CCC[O] + [CH2]F | 94.1 |
| aminomethyl | NCCOCF | NCC[O] + [CH2]F | 94.5 |
| hydroxymethyl | OCCOCF | [O]CCO + [CH2]F | 94.5 |
| fluoromethyl | FCCOCF | [O]CCF + [CH2]F | 94.7 |
| cyano | N#CCOCF | N#CC[O] + [CH2]F | 95.5 |
| methylsulfonyl | CS(=O)(=O)COCF | CS(=O)(=O)C[O] + [CH2]F | 95.6 |
| methoxycarbonyl | COC(=O)COCF | COC(=O)C[O] + [CH2]F | 95.7 |

### Proton affinity

| substituent | molecule | product | proton affinity (kcal/mol) |
| --- | --- | --- | --- |
| trifluoromethyl | NC(Cc1ccccc1)C(=O)NCC(F)(F)F | [NH3+]C(Cc1ccccc1)C(=O)NCC(F)(F)F | 221.4 |
| fluoro | NC(Cc1ccccc1)C(=O)NCF | [NH3+]C(Cc1ccccc1)C(=O)NCF | 221.5 |
| chloro | NC(Cc1ccccc1)C(=O)NCCl | [NH3+]C(Cc1ccccc1)C(=O)NCCl | 222.0 |
| ethynyl | C#CCNC(=O)C(N)Cc1ccccc1 | C#CCNC(=O)C([NH3+])Cc1ccccc1 | 225.5 |
| H | CNC(=O)C(N)Cc1ccccc1 | CNC(=O)C([NH3+])Cc1ccccc1 | 226.5 |
| carboxy | NC(Cc1ccccc1)C(=O)NCC(=O)O | [NH3+]C(Cc1ccccc1)C(=O)NCC(=O)O | 226.7 |
| ethyl | CCCNC(=O)C(N)Cc1ccccc1 | CCCNC(=O)C([NH3+])Cc1ccccc1 | 226.9 |
| isopropyl | CC(C)CNC(=O)C(N)Cc1ccccc1 | CC(C)CNC(=O)C([NH3+])Cc1ccccc1 | 226.9 |
| methoxycarbonyl | COC(=O)CNC(=O)C(N)Cc1ccccc1 | COC(=O)CNC(=O)C([NH3+])Cc1ccccc1 | 227.0 |
| methyl | CCNC(=O)C(N)Cc1ccccc1 | CCNC(=O)C([NH3+])Cc1ccccc1 | 227.0 |
| dimethylamino | CN(C)CNC(=O)C(N)Cc1ccccc1 | CN(C)CNC(=O)C([NH3+])Cc1ccccc1 | 227.1 |
| carbamoyl | NC(=O)CNC(=O)C(N)Cc1ccccc1 | NC(=O)CNC(=O)C([NH3+])Cc1ccccc1 | 227.4 |